# Computed bond dissociation enthalpy by substituent (gas phase, 298.15 K, from a machine-learned potential, ±0.03 eV)

substituent	molecule	product	bond dissociation enthalpy (eV)
formyl	O=Cc1ccc(Cc2ccccc2)cc1	O=Cc1c[c]c(Cc2ccccc2)cc1 + [H]	4.900
ethynyl	C#Cc1ccc(Cc2ccccc2)cc1	C#Cc1c[c]c(Cc2ccccc2)cc1 + [H]	4.906
acetamido	CC(=O)Nc1ccc(Cc2ccccc2)cc1	CC(=O)Nc1c[c]c(Cc2ccccc2)cc1 + [H]	4.877
carbamoyl	NC(=O)c1ccc(Cc2ccccc2)cc1	NC(=O)c1c[c]c(Cc2ccccc2)cc1 + [H]	4.891
acetoxy	CC(=O)Oc1ccc(Cc2ccccc2)cc1	CC(=O)Oc1c[c]c(Cc2ccccc2)cc1 + [H]	4.891